Bond strengths (computed, gas phase, 298.15 K, machine-learned potential, ±3 kJ/mol):

NCC(NC(=O)c1ccccc1)C(=O)O

bond	radicals formed	bond dissociation enthalpy (kJ/mol)
O-H	NCC(NC(=O)c1ccccc1)C([O])=O + [H] (hydrogen atom)	475
C-H	NCC(NC(=O)c1c[c]ccc1)C(=O)O + [H] (hydrogen atom)	473
C-O	NCC([C]=O)NC(=O)c1ccccc1 + [OH] (hydroxyl radical)	473
C-H	NCC(NC(=O)c1cc[c]cc1)C(=O)O + [H] (hydrogen atom)	473
N-H	NCC([N]C(=O)c1ccccc1)C(=O)O + [H] (hydrogen atom)	471
C-H	NCC(NC(=O)c1[c]cccc1)C(=O)O + [H] (hydrogen atom)	467
C-C	NCC(N[C]=O)C(=O)O + [c]1ccccc1 (phenyl radical)	441
N-H	[NH]CC(NC(=O)c1ccccc1)C(=O)O + [H] (hydrogen atom)	430
C-N	[NH]C(CN)C(=O)O + O=[C]c1ccccc1	421
C-H	N[CH]C(NC(=O)c1ccccc1)C(=O)O + [H] (hydrogen atom)	395
C-N	NC[CH]C(=O)O + [NH]C(=O)c1ccccc1	393
C-N	[NH2] (amino radical) + [CH2]C(NC(=O)c1ccccc1)C(=O)O	384
C-H	NC[C](NC(=O)c1ccccc1)C(=O)O + [H] (hydrogen atom)	375
C-C	NC[CH]NC(=O)c1ccccc1 + O=[C]O	368
C-C	[CH2]N + O=C(O)[CH]NC(=O)c1ccccc1	299

NCC(NC(=O)c1ccccc1)C(F)(F)F

bond	radicals formed	bond dissociation enthalpy (kJ/mol)
C-F	NCC(NC(=O)c1ccccc1)[C](F)F + [F] (fluorine atom)	534
C-H	NCC(NC(=O)c1cc[c]cc1)C(F)(F)F + [H] (hydrogen atom)	472
C-H	NCC(NC(=O)c1c[c]ccc1)C(F)(F)F + [H] (hydrogen atom)	472
C-H	NCC(NC(=O)c1[c]cccc1)C(F)(F)F + [H] (hydrogen atom)	466
N-H	NCC([N]C(=O)c1ccccc1)C(F)(F)F + [H] (hydrogen atom)	457
C-C	NCC(N[C]=O)C(F)(F)F + [c]1ccccc1 (phenyl radical)	428
N-H	[NH]CC(NC(=O)c1ccccc1)C(F)(F)F + [H] (hydrogen atom)	424
C-N	[NH]C(CN)C(F)(F)F + O=[C]c1ccccc1	410
C-N	NC[CH]C(F)(F)F + [NH]C(=O)c1ccccc1	407
C-H	NC[C](NC(=O)c1ccccc1)C(F)(F)F + [H] (hydrogen atom)	401
C-H	N[CH]C(NC(=O)c1ccccc1)C(F)(F)F + [H] (hydrogen atom)	389
C-C	NC[CH]NC(=O)c1ccccc1 + F[C](F)F	383
C-N	[NH2] (amino radical) + [CH2]C(NC(=O)c1ccccc1)C(F)(F)F	372
C-C	[CH2]N + O=C(N[CH]C(F)(F)F)c1ccccc1	332

NCC(NC(=O)c1ccccc1)C1CC1

bond	radicals formed	bond dissociation enthalpy (kJ/mol)
C-H	NCC(NC(=O)c1cc[c]cc1)C1CC1 + [H] (hydrogen atom)	472
C-H	NCC(NC(=O)c1c[c]ccc1)C1CC1 + [H] (hydrogen atom)	471
C-H	NCC(NC(=O)c1[c]cccc1)C1CC1 + [H] (hydrogen atom)	464
C-H	NCC(NC(=O)c1ccccc1)C1[CH]C1 + [H] (hydrogen atom)	455
N-H	NCC([N]C(=O)c1ccccc1)C1CC1 + [H] (hydrogen atom)	448
C-H	NCC(NC(=O)c1ccccc1)[C]1CC1 + [H] (hydrogen atom)	444
C-C	NCC(N[C]=O)C1CC1 + [c]1ccccc1 (phenyl radical)	423
N-H	[NH]CC(NC(=O)c1ccccc1)C1CC1 + [H] (hydrogen atom)	419
C-N	[NH]C(CN)C1CC1 + O=[C]c1ccccc1	409
C-N	NC[CH]C1CC1 + [NH]C(=O)c1ccccc1	400
C-H	NC[C](NC(=O)c1ccccc1)C1CC1 + [H] (hydrogen atom)	394
C-H	N[CH]C(NC(=O)c1ccccc1)C1CC1 + [H] (hydrogen atom)	387
C-C	NC[CH]NC(=O)c1ccccc1 + [CH]1CC1	385
C-N	[NH2] (amino radical) + [CH2]C(NC(=O)c1ccccc1)C1CC1	369
C-C	[CH2]N + O=C(N[CH]C1CC1)c1ccccc1	324

NCC(NC(=O)c1ccccc1)c1ccccc1

bond	radicals formed	bond dissociation enthalpy (kJ/mol)
C-H	NCC(NC(=O)c1ccccc1)c1cc[c]cc1 + [H] (hydrogen atom)	472
C-H	NCC(NC(=O)c1ccccc1)c1c[c]ccc1 + [H] (hydrogen atom)	470
C-H	NCC(NC(=O)c1ccccc1)c1[c]cccc1 + [H] (hydrogen atom)	468
C-H	NCC(NC(=O)c1cc[c]cc1)c1ccccc1 + [H] (hydrogen atom)	468
C-H	NCC(NC(=O)c1c[c]ccc1)c1ccccc1 + [H] (hydrogen atom)	468
C-H	NCC(NC(=O)c1[c]cccc1)c1ccccc1 + [H] (hydrogen atom)	466
N-H	NCC([N]C(=O)c1ccccc1)c1ccccc1 + [H] (hydrogen atom)	444
C-C	NCC(N[C]=O)c1ccccc1 + [c]1ccccc1 (phenyl radical)	424
N-H	[NH]CC(NC(=O)c1ccccc1)c1ccccc1 + [H] (hydrogen atom)	422
C-N	[NH]C(CN)c1ccccc1 + O=[C]c1ccccc1	406
C-C	NC[CH]NC(=O)c1ccccc1 + [c]1ccccc1 (phenyl radical)	395
C-H	N[CH]C(NC(=O)c1ccccc1)c1ccccc1 + [H] (hydrogen atom)	384
C-N	[NH2] (amino radical) + [CH2]C(NC(=O)c1ccccc1)c1ccccc1	369
C-H	NC[C](NC(=O)c1ccccc1)c1ccccc1 + [H] (hydrogen atom)	366
C-N	NC[CH]c1ccccc1 + [NH]C(=O)c1ccccc1	356
C-C	[CH2]N + O=C(N[CH]c1ccccc1)c1ccccc1	278

NCC(O)NC(=O)c1ccccc1

bond	radicals formed	bond dissociation enthalpy (kJ/mol)
C-H	NCC(O)NC(=O)c1cc[c]cc1 + [H] (hydrogen atom)	472
C-H	NCC(O)NC(=O)c1c[c]ccc1 + [H] (hydrogen atom)	472
C-H	NCC(O)NC(=O)c1[c]cccc1 + [H] (hydrogen atom)	467
N-H	NCC(O)[N]C(=O)c1ccccc1 + [H] (hydrogen atom)	460
O-H	NCC([O])NC(=O)c1ccccc1 + [H] (hydrogen atom)	453
C-C	NCC(O)N[C]=O + [c]1ccccc1 (phenyl radical)	431
N-H	[NH]CC(O)NC(=O)c1ccccc1 + [H] (hydrogen atom)	431
C-N	[NH]C(O)CN + O=[C]c1ccccc1	415
C-N	NC[CH]O + [NH]C(=O)c1ccccc1	408
C-O	NC[CH]NC(=O)c1ccccc1 + [OH] (hydroxyl radical)	400
C-H	N[CH]C(O)NC(=O)c1ccccc1 + [H] (hydrogen atom)	394
C-H	NC[C](O)NC(=O)c1ccccc1 + [H] (hydrogen atom)	382
C-N	[NH2] (amino radical) + [CH2]C(O)NC(=O)c1ccccc1	378
C-C	[CH2]N + O=C(N[CH]O)c1ccccc1	340

NCC(S)NC(=O)c1ccccc1

bond	radicals formed	bond dissociation enthalpy (kJ/mol)
C-H	NCC(S)NC(=O)c1[c]cccc1 + [H] (hydrogen atom)	473
C-H	NCC(S)NC(=O)c1cc[c]cc1 + [H] (hydrogen atom)	472
C-H	NCC(S)NC(=O)c1c[c]ccc1 + [H] (hydrogen atom)	472
N-H	NCC(S)[N]C(=O)c1ccccc1 + [H] (hydrogen atom)	451
C-C	NCC(S)N[C]=O + [c]1ccccc1 (phenyl radical)	430
N-H	[NH]CC(S)NC(=O)c1ccccc1 + [H] (hydrogen atom)	424
C-N	[NH]C(S)CN + O=[C]c1ccccc1	410
C-H	N[CH]C(S)NC(=O)c1ccccc1 + [H] (hydrogen atom)	391
C-H	NC[C](S)NC(=O)c1ccccc1 + [H] (hydrogen atom)	383
C-N	NC[CH]S + [NH]C(=O)c1ccccc1	382
S-H	NCC([S])NC(=O)c1ccccc1 + [H] (hydrogen atom)	375
C-N	[NH2] (amino radical) + [CH2]C(S)NC(=O)c1ccccc1	372
C-C	[CH2]N + O=C(N[CH]S)c1ccccc1	327
C-S	NC[CH]NC(=O)c1ccccc1 + [SH] (sulfanyl radical)	289

O=C(NC(Br)Br)c1ccccc1

bond	radicals formed	bond dissociation enthalpy (kJ/mol)
C-H	O=C(NC(Br)Br)c1c[c]ccc1 + [H] (hydrogen atom)	473
C-H	O=C(NC(Br)Br)c1cc[c]cc1 + [H] (hydrogen atom)	473
C-H	O=C(NC(Br)Br)c1[c]cccc1 + [H] (hydrogen atom)	464
N-H	O=C([N]C(Br)Br)c1ccccc1 + [H] (hydrogen atom)	453
C-C	O=[C]NC(Br)Br + [c]1ccccc1 (phenyl radical)	432
C-H	O=C(N[C](Br)Br)c1ccccc1 + [H] (hydrogen atom)	409
C-N	O=[C]c1ccccc1 + [NH]C(Br)Br	390
C-N	[NH]C(=O)c1ccccc1 + Br[CH]Br	384
C-Br	O=C(N[CH]Br)c1ccccc1 + [Br] (bromine atom)	256

O=C(NC(Br)C(F)(F)F)c1ccccc1

bond	radicals formed	bond dissociation enthalpy (kJ/mol)
C-F	O=C(NC(Br)[C](F)F)c1ccccc1 + [F] (fluorine atom)	518
C-H	O=C(NC(Br)C(F)(F)F)c1c[c]ccc1 + [H] (hydrogen atom)	473
C-H	O=C(NC(Br)C(F)(F)F)c1cc[c]cc1 + [H] (hydrogen atom)	473
C-H	O=C(NC(Br)C(F)(F)F)c1[c]cccc1 + [H] (hydrogen atom)	463
N-H	O=C([N]C(Br)C(F)(F)F)c1ccccc1 + [H] (hydrogen atom)	450
C-C	O=[C]NC(Br)C(F)(F)F + [c]1ccccc1 (phenyl radical)	434
C-H	O=C(N[C](Br)C(F)(F)F)c1ccccc1 + [H] (hydrogen atom)	414
C-N	O=[C]c1ccccc1 + [NH]C(Br)C(F)(F)F	404
C-N	[NH]C(=O)c1ccccc1 + FC(F)(F)[CH]Br	394
C-C	O=C(N[CH]Br)c1ccccc1 + F[C](F)F	379
C-Br	O=C(N[CH]C(F)(F)F)c1ccccc1 + [Br] (bromine atom)	256